Distorted molecules, calculated positions (Å) and forces (eV/Å, ±0.009). Atoms in the order of the SMILES, hydrogens last

C#C[C@@H]1C=C[C@@H](c2cccs2)C=C1:

Energy above the relaxed shape: 9.93 eV

Positions:
C1 -1.54 -3.67 -2.82
C2 -1.05 -3.09 -1.82
C3 -0.62 -2.22 -0.76
C4 -1.71 -1.26 -0.13
C5 -1.34 0.03 -0.19
C6 -0.18 0.55 -0.35
C7 0.34 1.50 0.73
C8 0.66 2.67 0.81
C9 1.38 3.17 1.85
C10 1.33 2.19 3.09
S11 0.86 0.49 2.26
C12 0.86 -0.32 -0.99
C13 0.87 -1.85 -1.05
H14 -2.07 -4.37 -3.63
H15 -0.40 -2.75 0.07
H16 -2.64 -1.34 0.09
H17 -2.01 0.79 0.30
H18 -0.36 1.29 -1.17
H19 0.66 3.65 -0.19
H20 1.54 4.13 2.34
H21 1.75 2.11 3.95
H22 1.85 0.10 -1.43
H23 1.66 -2.21 -1.40

Forces:
C1 -0.08 -0.37 1.00
C2 -2.62 -2.08 -3.79
C3 0.08 -1.10 -0.34
C4 8.49 2.85 -4.14
C5 -10.23 -3.39 4.79
C6 9.51 5.76 -4.48
C7 -1.62 -12.24 0.97
C8 2.58 12.54 -4.43
C9 0.12 -2.34 8.95
C10 -2.59 -0.50 -11.69
S11 -0.33 4.21 0.04
C12 4.01 -5.43 -0.75
C13 -9.75 13.24 3.63
H14 1.78 2.20 2.41
H15 0.03 -3.04 2.86
H16 -6.11 -2.32 1.29
H17 -0.09 -0.94 -0.71
H18 0.27 0.31 0.00
H19 -0.54 -3.45 2.65
H20 0.03 0.43 -1.47
H21 2.65 0.06 5.33
H22 -1.86 -0.10 1.20
H23 6.27 -4.28 -3.30

C/C(=C/C=O)C(N)=O:

Energy above the relaxed shape: 1.19 eV

Positions:
C1 1.75 -0.41 -0.91
C2 0.44 -0.04 -0.39
C3 -0.68 0.45 -1.04
C4 -1.86 0.92 -0.54
O5 -2.81 1.27 -1.17
C6 0.45 0.08 1.16
N7 -0.44 -0.74 1.71
O8 1.28 0.61 1.78
H9 1.96 -1.46 -0.58
H10 1.67 -0.35 -2.03
H11 2.50 0.28 -0.61
H12 -0.54 0.41 -2.18
H13 -1.91 1.10 0.55
H14 -0.48 -0.87 2.79
H15 -1.15 -1.39 1.23

Forces:
C1 -0.87 -1.37 -2.32
C2 -2.42 2.69 1.84
C3 6.15 -3.07 -3.86
C4 -1.90 1.62 3.60
O5 -1.62 0.32 -1.73
C6 -1.71 -3.00 -3.24
N7 -3.79 -3.37 3.29
O8 2.97 2.71 1.87
H9 0.25 0.98 -0.37
H10 0.39 -0.41 0.96
H11 0.60 0.30 0.59
H12 -0.71 0.24 1.59
H13 0.26 -0.33 0.06
H14 0.47 0.69 -2.83
H15 1.93 1.98 0.55

C=C/C=C/[C@H]1C[C@@H]1C=O:

Energy above the relaxed shape: 6.29 eV

Positions:
C1 -3.07 -1.16 1.87
C2 -2.51 -1.12 0.71
C3 -1.35 -0.31 0.58
C4 -0.55 -0.15 -0.68
C5 0.59 0.48 -0.84
C6 1.38 1.27 0.05
C7 1.79 0.11 -0.66
C8 2.94 0.53 -1.57
O9 3.03 1.52 -2.05
H10 -3.78 -1.73 2.01
H11 -2.81 -0.59 2.78
H12 -2.81 -1.77 -0.02
H13 -0.95 0.46 1.32
H14 -0.99 -0.85 -1.46
H15 0.47 1.32 -1.85
H16 1.84 2.15 -0.01
H17 1.07 1.04 1.22
H18 1.94 -0.95 -0.07
H19 3.76 -0.47 -1.84

Forces:
C1 3.38 4.43 3.17
C2 2.98 1.73 -0.61
C3 4.70 3.26 -4.33
C4 -9.97 -6.09 4.51
C5 -5.74 10.31 -7.86
C6 -3.10 -2.54 8.65
C7 12.44 -7.39 2.03
C8 0.32 -13.15 3.24
O9 1.11 9.80 -4.60
H10 -6.68 -5.28 1.31
H11 0.36 -0.01 -0.94
H12 -0.56 -1.11 -1.81
H13 -1.19 -1.58 -0.39
H14 1.00 0.97 0.53
H15 0.30 -2.59 1.94
H16 1.26 3.36 -1.17
H17 1.08 0.63 -2.89
H18 -0.02 2.81 -1.57
H19 -1.68 2.43 0.79

C#CC[C@H]1CC=CCC1:

Energy above the relaxed shape: 1.40 eV

Positions:
C1 2.62 2.52 0.95
C2 1.84 1.65 1.32
C3 0.77 0.71 1.65
C4 0.39 -0.15 0.41
C5 -0.59 -1.24 0.85
C6 -1.31 -1.94 -0.29
C7 -1.22 -1.35 -1.58
C8 -0.65 -0.10 -1.90
C9 -0.36 0.71 -0.69
H10 3.46 3.10 0.71
H11 -0.19 1.26 2.00
H12 1.12 0.00 2.30
H13 1.16 -0.57 -0.02
H14 -0.05 -1.98 1.47
H15 -1.35 -0.91 1.46
H16 -1.74 -2.86 -0.21
H17 -1.73 -1.99 -2.37
H18 0.28 -0.24 -2.42
H19 -1.30 0.44 -2.62
H20 -1.33 1.14 -0.21
H21 0.22 1.63 -0.96

Forces:
C1 -1.98 -2.58 1.09
C2 1.08 2.01 -0.66
C3 -2.02 1.76 -2.49
C4 -6.03 3.27 1.34
C5 1.39 -2.08 -0.88
C6 2.53 4.29 -3.62
C7 -2.57 -5.20 2.69
C8 0.07 1.69 -1.13
C9 -0.27 2.19 2.32
H10 0.70 0.74 -0.29
H11 1.84 -1.00 -0.27
H12 0.67 -1.37 2.37
H13 4.54 -2.24 -2.14
H14 -0.18 0.23 -0.37
H15 -1.55 1.37 1.70
H16 -1.04 -2.01 0.45
H17 0.70 0.98 0.61
H18 0.63 -0.15 -0.61
H19 0.33 -0.08 0.37
H20 1.40 -0.91 -0.73
H21 -0.26 -0.90 0.24

O=C1N[C@H](c2ccc(Cl)cc2)[C@H]1Cl:

Energy above the relaxed shape: 1.78 eV

Positions:
O1 2.53 2.65 -2.10
C2 1.73 1.77 -1.80
N3 0.32 1.79 -1.43
C4 0.20 0.28 -1.35
C5 -0.33 -0.09 -0.03
C6 -1.08 -1.37 -0.02
C7 -1.63 -1.81 1.17
C8 -1.35 -1.15 2.31
Cl9 -1.96 -1.76 3.93
C10 -0.56 0.05 2.40
C11 -0.07 0.58 1.12
C12 1.76 0.31 -1.63
Cl13 2.28 -0.77 -3.02
H14 -0.32 2.57 -1.39
H15 -0.33 -0.05 -2.21
H16 -1.17 -1.87 -0.94
H17 -2.14 -2.80 1.26
H18 -0.51 0.53 3.23
H19 0.38 1.46 1.18
H20 2.30 -0.11 -0.68

Forces:
O1 -1.52 -1.82 0.56
C2 -1.41 3.17 -0.10
N3 3.38 -0.38 -1.08
C4 0.81 3.31 -0.06
C5 -1.12 -3.83 -0.89
C6 1.32 3.21 1.15
C7 -0.50 -2.80 -1.12
C8 1.08 2.45 3.76
Cl9 0.44 0.41 -1.73
C10 -1.34 -3.85 -7.97
C11 -2.93 -4.12 3.19
C12 0.72 -4.10 1.79
Cl13 -0.31 1.03 0.89
H14 -0.23 -0.16 0.03
H15 -0.50 -0.78 -0.38
H16 -0.32 -0.65 -0.75
H17 0.36 1.24 -0.31
H18 0.69 2.90 5.08
H19 2.15 3.67 -0.18
H20 -0.73 1.11 -1.90

C=C(C)[C@H](C=O)/C=C/Cl:

Energy above the relaxed shape: 3.44 eV

Positions:
C1 0.39 2.19 -0.59
C2 0.11 0.82 -0.59
C3 -0.59 0.33 -1.71
C4 0.59 -0.26 0.53
C5 1.82 -0.81 -0.05
O6 1.76 -2.05 -0.37
C7 -0.70 -1.18 0.92
C8 -1.26 -0.92 2.16
Cl9 -2.56 -1.94 2.52
H10 1.09 2.57 0.48
H11 0.21 2.85 -1.24
H12 -1.56 0.02 -1.41
H13 -0.19 -0.55 -2.16
H14 -0.72 0.94 -2.61
H15 0.84 0.37 1.40
H16 2.64 -0.34 -0.21
H17 -0.77 -2.03 0.39
H18 -1.11 -0.25 2.89

Forces:
C1 4.09 -6.47 9.78
C2 2.05 3.17 1.59
C3 -1.38 -1.30 -2.76
C4 -2.85 3.26 -0.08
C5 -5.87 -9.11 0.06
O6 0.80 3.52 0.53
C7 3.85 5.08 3.89
C8 0.07 -3.33 -5.43
Cl9 -1.25 -0.82 0.81
H10 -2.28 -0.86 -3.44
H11 -1.53 4.52 -4.87
H12 -1.38 -0.34 0.32
H13 0.77 -1.11 0.02
H14 0.15 0.74 0.61
H15 -0.15 -0.31 -0.26
H16 4.92 3.51 -0.83
H17 -1.05 -2.73 -1.73
H18 1.04 2.57 1.81

N[C@H]1CO[C@H](N[N+](=O)[O-])C1:

Energy above the relaxed shape: 0.37 eV

Positions:
N1 -2.18 -0.93 0.14
C2 -1.16 -0.45 1.06
C3 0.06 -1.37 0.99
O4 0.88 -0.88 -0.07
C5 0.35 0.35 -0.56
N6 1.41 1.29 -0.80
N7 2.22 1.02 -1.91
O8 1.71 0.51 -2.88
O9 3.38 1.40 -1.81
C10 -0.58 0.85 0.53
H11 -2.99 -0.32 0.15
H12 -2.50 -1.85 0.40
H13 -1.51 -0.35 2.09
H14 0.62 -1.34 1.93
H15 -0.22 -2.40 0.78
H16 -0.10 0.20 -1.39
H17 2.04 1.42 -0.02
H18 -0.01 1.36 1.31
H19 -1.34 1.53 0.14

Forces:
N1 0.02 -0.01 -0.01
C2 -0.01 -0.03 0.01
C3 0.00 0.02 0.00
O4 0.05 -0.13 0.06
C5 2.90 1.04 5.32
N6 0.12 0.07 0.08
N7 0.02 0.01 0.04
O8 -0.04 -0.01 0.04
O9 -0.02 -0.01 -0.01
C10 0.03 0.06 0.06
H11 0.00 0.00 0.01
H12 0.00 0.01 -0.01
H13 0.00 0.01 0.01
H14 0.00 0.00 0.01
H15 -0.01 -0.01 -0.01
H16 -3.05 -1.04 -5.58
H17 0.00 0.01 -0.01
H18 -0.01 0.00 -0.01
H19 -0.01 0.00 0.00

C=C(C)CC(=O)C(=O)CC1CCC1:

Energy above the relaxed shape: 2.16 eV

Positions:
C1 1.67 2.31 -0.40
C2 0.37 2.48 -0.16
C3 -0.18 2.78 1.20
C4 -0.66 2.32 -1.26
C5 -1.22 0.93 -1.15
O6 -2.22 0.65 -0.53
C7 -0.42 -0.19 -1.85
O8 0.35 0.11 -2.74
C9 -0.63 -1.59 -1.36
C10 -0.02 -1.90 -0.09
C11 0.16 -3.21 0.56
C12 0.48 -2.46 1.87
C13 0.04 -1.15 1.17
H14 2.40 2.40 0.39
H15 2.03 2.09 -1.40
H16 -0.92 2.03 1.49
H17 0.61 2.80 1.95
H18 -0.69 3.74 1.21
H19 -0.19 2.45 -2.24
H20 -1.48 3.03 -1.14
H21 -0.41 -2.27 -2.18
H22 -1.67 -1.72 -1.05
H23 1.33 -1.70 -0.49
H24 -0.88 -3.55 0.54
H25 0.81 -4.02 0.25
H26 -0.06 -2.76 2.77
H27 1.55 -2.46 2.07
H28 -1.03 -0.97 1.31
H29 0.59 -0.24 1.38

Forces:
C1 -0.06 0.01 0.04
C2 0.06 0.00 -0.01
C3 -0.01 -0.02 0.03
C4 0.02 -0.01 -0.04
C5 -0.05 0.02 -0.03
O6 0.02 -0.02 0.03
C7 0.28 0.16 0.30
O8 -0.18 -0.18 0.07
C9 -2.42 -0.03 -0.61
C10 10.25 1.72 -3.46
C11 -2.04 -1.36 1.11
C12 0.27 0.00 0.06
C13 -2.17 0.26 1.53
H14 0.00 0.00 0.00
H15 0.01 -0.01 -0.03
H16 0.01 0.01 0.00
H17 0.00 0.00 -0.01
H18 0.00 0.00 0.00
H19 -0.01 0.00 0.02
H20 -0.01 0.00 0.00
H21 0.18 -0.11 0.31
H22 -0.92 0.25 -0.98
H23 -2.77 -0.41 0.88
H24 -0.21 -1.00 0.73
H25 0.01 0.40 -0.45
H26 -0.01 0.00 -0.02
H27 -0.01 0.01 -0.04
H28 -0.28 0.41 1.16
H29 0.03 -0.08 -0.61